Relaxed molecules: calculated positions (Å); atoms in the order of the SMILES, hydrogens last

C[Si](C)(C)C[C@@H](N)CF

{"atoms": ["C", "Si", "C", "C", "C", "C", "N", "C", "F", "H", "H", "H", "H", "H", "H", "H", "H", "H", "H", "H", "H", "H", "H", "H", "H"],
 "positions": [[0.179, 1.9, -1.44], [0.567, 0.113, -1.065], [2.237, -0.033, -0.245], [0.563, -0.85, -2.67], [-0.746, -0.661, 0.05], [-0.579, -0.368, 1.536], [-0.509, 1.072, 1.761], [-1.684, -1.039, 2.325], [-1.521, -0.778, 3.683], [-0.823, 2.007, -1.861], [0.885, 2.302, -2.168], [0.237, 2.503, -0.535], [2.258, 0.54, 0.683], [2.481, -1.07, -0.013], [3.024, 0.353, -0.896], [-0.416, -0.81, -3.151], [1.292, -0.441, -3.372], [0.811, -1.899, -2.507], [-0.735, -1.743, -0.11], [-1.736, -0.319, -0.279], [0.37, -0.788, 1.88], [-1.351, 1.515, 1.41], [-0.476, 1.26, 2.756], [-1.669, -2.121, 2.194], [-2.659, -0.647, 2.031]]}

C[S@@](=O)[C@@H]1C(=O)N[C@@H]1c1ccc(Cl)cc1

{"atoms": ["C", "S", "O", "C", "C", "O", "N", "C", "C", "C", "C", "C", "Cl", "C", "C", "H", "H", "H", "H", "H", "H", "H", "H", "H", "H"],
 "positions": [[1.532, -2.398, 2.26], [0.958, -1.557, 0.777], [-0.353, -2.152, 0.439], [0.629, 0.006, 1.627], [-0.653, -0.018, 2.483], [-0.989, -0.56, 3.498], [-1.265, 0.859, 1.632], [-0.094, 1.112, 0.789], [-0.266, 0.947, -0.693], [-1.284, 0.169, -1.239], [-1.405, 0.035, -2.616], [-0.496, 0.678, -3.445], [-0.645, 0.515, -5.162], [0.529, 1.455, -2.923], [0.632, 1.59, -1.545], [1.707, -3.43, 1.969], [2.461, -1.943, 2.6], [0.755, -2.335, 3.019], [1.533, 0.326, 2.143], [-2.123, 1.375, 1.742], [0.358, 2.085, 0.99], [-1.968, -0.353, -0.586], [-2.191, -0.567, -3.046], [1.222, 1.953, -3.585], [1.418, 2.207, -1.129]]}

Double bonds: S2=O3, C5=O6
Aromatic bonds: C9:C10, C9:C15, C10:C11, C11:C12, C12:C14, C14:C15